Computed effects of one substituent (isolated molecules, 298.15 K, machine-learned potential, ±2 kJ/mol):

**Deprotonation enthalpy**

substituent: molecule | product | deprotonation enthalpy (kJ/mol)
- carboxy: N#CCNS(=O)(=O)CC(=O)O | N#CC[N-]S(=O)(=O)CC(=O)O | 1341.7
- cyano: N#CCNS(=O)(=O)CC#N | N#CC[N-]S(=O)(=O)CC#N | 1343.3
- methylsulfonyl: CS(=O)(=O)CS(=O)(=O)NCC#N | CS(=O)(=O)CS(=O)(=O)[N-]CC#N | 1357.3
- trifluoromethyl: N#CCNS(=O)(=O)CC(F)(F)F | N#CC[N-]S(=O)(=O)CC(F)(F)F | 1359.1
- fluoro: N#CCNS(=O)(=O)CF | N#CC[N-]S(=O)(=O)CF | 1370.2
- acetoxy: CC(=O)OCS(=O)(=O)NCC#N | CC(=O)OCS(=O)(=O)[N-]CC#N | 1373.2
- mercapto: N#CCNS(=O)(=O)CS | N#CC[N-]S(=O)(=O)CS | 1380.3
- methoxy: COCS(=O)(=O)NCC#N | COCS(=O)(=O)[N-]CC#N | 1387.6
- benzyl: N#CCNS(=O)(=O)CCc1ccccc1 | N#CC[N-]S(=O)(=O)CCc1ccccc1 | 1392.0
- H: CS(=O)(=O)NCC#N | CS(=O)(=O)[N-]CC#N | 1393.2
- methyl: CCS(=O)(=O)NCC#N | CCS(=O)(=O)[N-]CC#N | 1395.0
- aminomethyl: N#CCNS(=O)(=O)CCN | N#CC[N-]S(=O)(=O)CCN | 1405.7

**Loss of hydrogen from the alcohol**

substituent: molecule | product | reaction enthalpy (kJ/mol)
- dihydroxyboryl: C=CCC(O)CB(O)O | C=CCC(=O)CB(O)O + [H][H] | 52.0
- cyclobutyl: C=CCC(O)CC1CCC1 | C=CCC(=O)CC1CCC1 + [H][H] | 60.2
- tert-butyl: C=CCC(O)CC(C)(C)C | C=CCC(=O)CC(C)(C)C + [H][H] | 60.9
- ethyl: C=CCC(O)CCC | C=CCC(=O)CCC + [H][H] | 63.8
- H: C=CCC(C)O | C=CCC(C)=O + [H][H] | 65.6
- methylthio: C=CCC(O)CSC | C=CCC(=O)CSC + [H][H] | 66.8
- acetyl: C=CCC(O)CC(C)=O | C=CCC(=O)CC(C)=O + [H][H] | 75.1
- cyano: C=CCC(O)CC#N | C=CCC(=O)CC#N + [H][H] | 76.2
- formyl: C=CCC(O)CC=O | C=CCC(=O)CC=O + [H][H] | 78.4
- nitro: C=CCC(O)C[N+](=O)[O-] | C=CCC(=O)C[N+](=O)[O-] + [H][H] | 84.0

**Proton affinity**

substituent: molecule | product | proton affinity (kJ/mol)
- methylsulfonyl: CS(=O)(=O)CC(=O)CCCO | CS(=O)(=O)CC(=[OH+])CCCO | 873.7
- 4-(trifluoromethyl)phenyl: O=C(CCCO)Cc1ccc(C(F)(F)F)cc1 | OCCCC(=[OH+])Cc1ccc(C(F)(F)F)cc1 | 890.3
- H: CC(=O)CCCO | CC(=[OH+])CCCO | 895.9
- isopropenyl: C=C(C)CC(=O)CCCO | C=C(C)CC(=[OH+])CCCO | 905.0
- cyclobutyl: O=C(CCCO)CC1CCC1 | OCCCC(=[OH+])CC1CCC1 | 908.7
- 4-methylphenyl: Cc1ccc(CC(=O)CCCO)cc1 | Cc1ccc(CC(=[OH+])CCCO)cc1 | 911.0
- 4-methoxyphenyl: COc1ccc(CC(=O)CCCO)cc1 | COc1ccc(CC(=[OH+])CCCO)cc1 | 917.3